# Electron affinities of radicals (calculated, gas phase, 298.15 K, from a machine-learned potential, ±2 kJ/mol)

{"radical": "CSc1ccc([NH])cc1", "anion": "CSc1ccc([NH-])cc1", "electron_affinity_kj_per_mol": 177}